Computed heats of reaction (gas phase, 298.15 K, ±2 kJ/mol):

reaction	reaction enthalpy (kJ/mol)	ΔG (kJ/mol)
Cc1ncccn1 + ClCl (chlorine) → ClCc1ncccn1 + Cl (hydrogen chloride)	-105	-102
Cc1ncccn1 + ClCl (chlorine) → Cc1nccc(Cl)n1 + Cl (hydrogen chloride)	-130	-128
O=C(CS)SCO + C (methane) → CC(=O)SCO + CS (methanethiol)	5	-5
O=C(CS)SCO + ClCl (chlorine) → O=C(CS)SC(O)Cl + Cl (hydrogen chloride)	-116	-113
O=C(CF)OC[N+](=O)[O-] + 3 [H][H] (hydrogen) → NCOC(=O)CF + 2 O (water)	-467	-455
O=C(CF)OC[N+](=O)[O-] + ClCl (chlorine) → O=C(CF)OC(Cl)[N+](=O)[O-] + Cl (hydrogen chloride)	-94	-92
CN(C#N)c1cnsn1 + O (water) → CN(C(N)=O)c1cnsn1	-138	-87
CN(C#N)c1cnsn1 + ClCl (chlorine) → N#CN(CCl)c1cnsn1 + Cl (hydrogen chloride)	-113	-109
O=C(O)OCCO + C (methane) → CCOC(=O)O + CO (methanol)	23	14
O=C(O)OCCO → C=COC(=O)O + O (water)	39	-8